**Calculated bond dissociation enthalpy by substituent (isolated molecules, 298.15 K, machine-learned potential, ±0.4 kcal/mol)**

| substituent | molecule | product | bond dissociation enthalpy (kcal/mol) |
| --- | --- | --- | --- |
| cyano | CSCOCC#N | CSC[O] + [CH2]C#N | 74.5 |
| benzyl | CSCOCCc1ccccc1 | CSC[O] + [CH2]Cc1ccccc1 | 85.7 |
| nitro | CSCOC[N+](=O)[O-] | CSC[O] + [CH2][N+](=O)[O-] | 85.8 |
| isopropyl | CSCOCC(C)C | CSC[O] + [CH2]C(C)C | 85.8 |
| bromo | CSCOCBr | CSC[O] + [CH2]Br | 86.2 |
| methylsulfonyl | CSCOCS(C)(=O)=O | CSC[O] + [CH2]S(C)(=O)=O | 86.3 |
| acetoxy | CSCOCOC(C)=O | CSC[O] + [CH2]OC(C)=O | 87.4 |
| trifluoromethoxy | CSCOCOC(F)(F)F | CSC[O] + [CH2]OC(F)(F)F | 89.5 |